## Computed isomers (gas phase, 298.15 K)

### C15H11NO2 (±0.8 kcal/mol)

isomer: relative enthalpy (kcal/mol)
- Oc1cc2ccccc2cc1Oc1cccnc1: 11.3
- Nc1ccc(-c2cc(=O)c3ccccc3o2)cc1: 1.0
- COC(=O)c1ccc(-c2ccc(C#N)cc2)cc1: 0.0
- COc1c2ccccc2cc2ncc(C=O)cc12: 15.5
- N#Cc1ccc([C@H]2O[C@@H]2Oc2ccccc2)cc1: 41.5

### C13H25NO (±0.2 kcal/mol)

- NCO[C@]12CCCCCC[C@H]1CCCC2: 2.9
- NCO[C@]12CCCCCC[C@@H]1CCCC2: 0.0

### C8H13NO2 (±0.2 kcal/mol)

- NCC(=O)/C=C\[C@H](O)C1CC1: 1.0
- NCC(=O)/C=C/[C@H](O)C1CC1: 0.0

### C7H10O3S (±0.2 kcal/mol)

- C=CCC(=O)/C=C\S(C)(=O)=O: 2.3
- C=CCC(=O)/C=C/S(C)(=O)=O: 0.0